Electron affinities of radicals (computed, gas phase, 298.15 K, from a machine-learned potential, ±0.4 kcal/mol)

radical: anion, electron affinity (kcal/mol)
[O]c1ccc(C=O)cc1: O=Cc1ccc([O-])cc1, 70.0
C[CH]C(=O)C(=O)F: C[CH-]C(=O)C(=O)F, 57.1
[O]Cn1cncn1: [O-]Cn1cncn1, 70.3
[CH2]C(=O)OC=NN: [CH2-]C(=O)OC=NN, 55.4
CC(=O)OC=N[NH]: CC(=O)OC=N[NH-], 35.3